Computed bond dissociation enthalpies (gas phase, 298.15 K, machine-learned potential, ±0.02 eV)

NNC1(S)CCNCC1:

bond: radicals formed; bond dissociation enthalpy (eV)
C-N: [NH]N + S[C]1CCNCC1; 2.778
N-N: amino radical ([NH2]) + [NH]C1(S)CCNCC1; 2.789
C-S: NN[C]1CCNCC1 + sulfanyl radical ([SH]); 3.025
N-H: N[N]C1(S)CCNCC1 + hydrogen atom ([H]); 3.435
N-H: [NH]NC1(S)CCNCC1 + hydrogen atom ([H]); 3.551
S-H: NNC1([S])CCNCC1 + hydrogen atom ([H]); 3.782
C-H: NNC1(S)C[CH]NCC1 + hydrogen atom ([H]); 4.012
N-H: NNC1(S)CC[N]CC1 + hydrogen atom ([H]); 4.098
C-H: NNC1(S)[CH]CNCC1 + hydrogen atom ([H]); 4.263

NNC12CCC1CNC2:

N-N: amino radical ([NH2]) + [NH]C12CCC1CNC2; 2.748
C-N: [NH]N + C1CC2CNC[C]12; 3.223
N-H: N[N]C12CCC1CNC2 + hydrogen atom ([H]); 3.463
N-H: [NH]NC12CCC1CNC2 + hydrogen atom ([H]); 3.515
C-H: NNC12[CH]NCC1CC2 + hydrogen atom ([H]); 3.907
C-H: NNC12CCC1[CH]NC2 + hydrogen atom ([H]); 3.951
N-H: NNC12CCC1C[N]C2 + hydrogen atom ([H]); 4.101
C-H: NNC12C[CH]C1CNC2 + hydrogen atom ([H]); 4.324
C-H: NNC12[CH]CC1CNC2 + hydrogen atom ([H]); 4.337
C-H: NNC12CC[C]1CNC2 + hydrogen atom ([H]); 4.505

NNC1C(C=O)C1C=O:

N-N: amino radical ([NH2]) + [NH]C1C(C=O)C1C=O; 2.683
C-N: [NH]N + O=CC1[CH]C1C=O; 3.447
N-H: N[N]C1C(C=O)C1C=O + hydrogen atom ([H]); 3.553
N-H: [NH]NC1C(C=O)C1C=O + hydrogen atom ([H]); 3.604
C-H: NNC1C([C]=O)C1C=O + hydrogen atom ([H]); 3.929
C-C: NNC1[CH]C1C=O + formyl radical ([CH]=O); 4.146
C-H: NN[C]1C(C=O)C1C=O + hydrogen atom ([H]); 4.467
C-H: NNC1[C](C=O)C1C=O + hydrogen atom ([H]); 4.708

NNC1CC(Br)NN1:

C-N: [NH]N + BrC1C[CH]NN1; 2.926
C-Br: NNC1C[CH]NN1 + bromine atom ([Br]); 2.932
N-N: amino radical ([NH2]) + [NH]C1CC(Br)NN1; 2.956
N-H: NNC1CC(Br)[N]N1 + hydrogen atom ([H]); 3.300
N-H: NNC1CC(Br)N[N]1 + hydrogen atom ([H]); 3.360
N-H: N[N]C1CC(Br)NN1 + hydrogen atom ([H]); 3.517
N-H: [NH]NC1CC(Br)NN1 + hydrogen atom ([H]); 3.580
C-H: NN[C]1CC(Br)NN1 + hydrogen atom ([H]); 4.120
C-H: NNC1C[C](Br)NN1 + hydrogen atom ([H]); 4.211
C-H: NNC1[CH]C(Br)NN1 + hydrogen atom ([H]); 4.216

NNC1CC(N)(CO)C1:

N-N: amino radical ([NH2]) + [NH]C1CC(N)(CO)C1; 2.784
C-N: [NH]N + NC1(CO)C[CH]C1; 3.013
N-H: N[N]C1CC(N)(CO)C1 + hydrogen atom ([H]); 3.459
N-H: [NH]NC1CC(N)(CO)C1 + hydrogen atom ([H]); 3.563
C-C: NNC1C[C](N)C1 + [CH2]O; 3.656
C-N: NNC1C[C](CO)C1 + amino radical ([NH2]); 3.975
C-H: NN[C]1CC(N)(CO)C1 + hydrogen atom ([H]); 4.025
C-H: NNC1CC(N)([CH]O)C1 + hydrogen atom ([H]); 4.130
C-O: [CH2]C1(N)CC(NN)C1 + hydroxyl radical ([OH]); 4.201
N-H: [NH]C1(CO)CC(NN)C1 + hydrogen atom ([H]); 4.366
C-H: NNC1[CH]C(N)(CO)C1 + hydrogen atom ([H]); 4.411
O-H: NNC1CC(N)(C[O])C1 + hydrogen atom ([H]); 4.599

NNC1CC1NCCO:

N-N: amino radical ([NH2]) + [NH]C1CC1NCCO; 2.604
C-N: [NH]N + OCCNC1[CH]C1; 3.359
N-H: N[N]C1CC1NCCO + hydrogen atom ([H]); 3.405
C-N: [NH]C1CC1NN + [CH2]CO; 3.491
C-C: [CH2]NC1CC1NN + [CH2]O; 3.542
N-H: [NH]NC1CC1NCCO + hydrogen atom ([H]); 3.558
N-H: NNC1CC1[N]CCO + hydrogen atom ([H]); 3.946
C-H: NNC1CC1N[CH]CO + hydrogen atom ([H]); 4.000
C-N: NNC1[CH]C1 + [NH]CCO; 4.053
C-H: NNC1CC1NC[CH]O + hydrogen atom ([H]); 4.120
C-O: [CH2]CNC1CC1NN + hydroxyl radical ([OH]); 4.217
C-H: NNC1C[C]1NCCO + hydrogen atom ([H]); 4.271
C-H: NN[C]1CC1NCCO + hydrogen atom ([H]); 4.322
O-H: NNC1CC1NCC[O] + hydrogen atom ([H]); 4.640
C-H: NNC1[CH]C1NCCO + hydrogen atom ([H]); 4.767